A distorted molecule, calculated forces (eV/Å, ±0.009) and positions (Å). Atoms in the order of the SMILES, hydrogens last

## N#CC/C=C/C=C/OC(F)(F)F

Energy above the relaxed shape: 7.852 eV

atom Fx Fy Fz x y z
N1 -0.887 -0.354 -0.774 1.339 -0.105 -3.906
C2 -0.632 0.116 -2.543 1.896 0.135 -2.933
C3 5.978 2.176 3.209 2.739 0.441 -1.905
C4 0.442 -3.230 3.943 2.104 0.554 -0.601
C5 -4.871 1.562 -2.707 0.859 0.128 -0.391
C6 7.120 0.933 3.720 0.014 0.151 0.831
C7 -2.522 0.520 3.228 -1.144 -0.374 0.891
O8 20.589 3.599 -0.489 -1.960 -0.228 2.162
C9 -18.332 7.505 6.416 -3.014 -0.482 2.020
F10 1.045 2.376 0.414 -3.636 -0.566 3.437
F11 -4.345 -11.991 -7.813 -3.555 -1.441 1.744
F12 1.939 -2.085 0.665 -3.862 0.675 1.386
H13 -1.238 -1.507 -1.536 3.329 1.467 -1.854
H14 -1.998 0.810 -0.008 3.686 -0.256 -1.875
H15 -0.484 1.239 -1.712 2.731 0.375 0.355
H16 2.172 -0.338 2.688 0.103 0.111 -1.405
H17 -1.291 -0.691 -3.300 0.540 0.417 1.949
H18 -2.684 -0.641 -3.401 -1.785 -0.193 0.153